Vibrations, calculated (isolated molecules, harmonic)

C=C(C#N)CO/C=C/B(O)O, C6H8BNO3

Frequencies (harmonic, cm-1): 32, 43, 65, 130, 142, 162, 233, 259, 302, 334, 395, 444, 501, 503, 527, 555, 563, 615, 662, 751, 832, 836, 883, 952, 961, 998, 1000, 1014, 1036, 1059, 1179, 1250, 1276, 1312, 1372, 1404, 1414, 1422, 1441, 1500, 1664, 1683, 2274, 3044, 3106, 3164, 3172, 3209, 3273, 3867, 3898
Zero-point energy: 375 kJ/mol
Entropy at 298.15 K (vibrations below 60 cm^-1 counted as 60): 446.7 J/(mol K)
Rotational constants (GHz): 1.982, 0.508, 0.449

C=C(C#N)CO/C=C/C#N, C7H6N2O

Frequencies (harmonic, cm-1): 49, 74, 76, 154, 154, 239, 253, 281, 300, 431, 501, 507, 534, 571, 635, 756, 799, 856, 966, 974, 982, 1023, 1056, 1059, 1256, 1267, 1278, 1309, 1366, 1435, 1446, 1509, 1675, 1689, 2279, 2280, 3018, 3062, 3178, 3220, 3228, 3281
Zero-point energy: 305 kJ/mol
Entropy at 298.15 K (vibrations below 60 cm^-1 counted as 60): 418.7 J/(mol K)
Rotational constants (GHz): 4.036, 0.502, 0.448